Isomers, calculated (isolated molecules, 298.15 K, ±0.9 kJ/mol):

C11H19N3O2:

isomer: enthalpy above the lowest of these (kJ/mol)
- CC(=O)[C@]1(C(N)=O)NC[C@@H]2CCCC[C@H]2N1: 0
- CC(=O)[C@]1(C(N)=O)NC[C@H]2CCCC[C@@H]2N1: 2
- CC(=O)[C@]1(C(N)=O)NC[C@H]2CCCC[C@H]2N1: 5
- CC(=O)[C@]1(C(N)=O)NC[C@@H]2CCCC[C@@H]2N1: 12

C6H9ClO:

- O=C[C@H]1CC[C@H](Cl)C1: 0
- O=C[C@H]1CC[C@@H](Cl)C1: 3

C8H10N2O:

- COC/N=C/c1ccncc1: 0
- COC/N=C\c1ccncc1: 25